Conformers (computed, isolated molecules, atoms numbered as in the SMILES, hydrogens last, machine-learned potential, ±0.4 kJ/mol):

**CCC[C@@H](N)CC#N**

| conformer | shape | ΔE (kJ/mol) |
| --- | --- | --- |
| 1 | C1-C2-C3-C4 174°; C2-C3-C4-N5 63°; C3-C4-N5-H17 -180°; C3-C4-C6-C7 178° | 0.0 |
| 2 | C1-C2-C3-C4 -175°; C2-C3-C4-N5 176°; C3-C4-N5-H17 -57°; C3-C4-C6-C7 -179° | 1.5 |
| 3 | C1-C2-C3-C4 -174°; C2-C3-C4-N5 178°; C3-C4-N5-H17 -58°; C3-C4-C6-C7 -59° | 1.5 |
| 4 | C1-C2-C3-C4 180°; C2-C3-C4-N5 63°; C3-C4-N5-H17 -61°; C3-C4-C6-C7 -64° | 1.8 |
| 5 | C1-C2-C3-C4 -174°; C2-C3-C4-N5 177°; C3-C4-N5-H17 -180°; C3-C4-C6-C7 -60° | 1.9 |

**OCc1cscc1O**

| conformer | shape | ΔE (kJ/mol) |
| --- | --- | --- |
| 1 | H9-O1-C2-C3 -63°; O1-C2-C3-C4 135°; C6-C7-O8-H14 -161°; hydrogen bond O8-H···O1 2.02 Å | 0.0 |
| 2 | H9-O1-C2-C3 -60°; O1-C2-C3-C4 -122°; C6-C7-O8-H14 0° | 9.7 |
| 3 | H9-O1-C2-C3 180°; O1-C2-C3-C4 -179°; C6-C7-O8-H14 180°; hydrogen bond O8-H···O1 1.82 Å | 11.6 |
| 4 | H9-O1-C2-C3 180°; O1-C2-C3-C4 -1°; C6-C7-O8-H14 -1° | 14.5 |

**CO/C(CBr)=N\CC(C)=O**

| conformer | shape | ΔE (kJ/mol) |
| --- | --- | --- |
| 1 | C1-O2-C3-C4 33°; O2-C3-C4-Br5 63°; C3-N6-C7-C8 70°; N6-C7-C8-C9 167° | 0.0 |
| 2 | C1-O2-C3-C4 -34°; O2-C3-C4-Br5 -62°; C3-N6-C7-C8 -67°; N6-C7-C8-C9 -175° | 1.8 |
| 3 | C1-O2-C3-C4 -16°; O2-C3-C4-Br5 -73°; C3-N6-C7-C8 73°; N6-C7-C8-C9 22° | 3.9 |
| 4 | C1-O2-C3-C4 14°; O2-C3-C4-Br5 73°; C3-N6-C7-C8 177°; N6-C7-C8-C9 23° | 4.0 |
| 5 | C1-O2-C3-C4 10°; O2-C3-C4-Br5 75°; C3-N6-C7-C8 -77°; N6-C7-C8-C9 -169° | 7.8 |

**ON[C@@]1(C[C@@H]2CCC[C@@H]3CNCC[C@@H]32)SCCNC[C@@H]1F**

| conformer | shape | ΔE (kJ/mol) |
| --- | --- | --- |
| 1 | H22-O1-N2-C3 -110°; O1-N2-C3-C4 60°; N2-C3-C4-C5 56°; C3-C4-C5-C6 -76°; hydrogen bond N2-H···N18 2.17 Å | 0.0 |
| 2 | H22-O1-N2-C3 -38°; O1-N2-C3-C4 -60°; N2-C3-C4-C5 -65°; C3-C4-C5-C6 -162°; hydrogen bond N2-H···N18 2.26 Å | 5.1 |
| 3 | H22-O1-N2-C3 -57°; O1-N2-C3-C4 -62°; N2-C3-C4-C5 -70°; C3-C4-C5-C6 -170°; hydrogen bond N2-H···N18 2.07 Å | 8.9 |
| 4 | H22-O1-N2-C3 119°; O1-N2-C3-C4 -65°; N2-C3-C4-C5 -55°; C3-C4-C5-C6 -90°; hydrogen bond N2-H···N18 2.14 Å | 10.0 |
| 5 | H22-O1-N2-C3 -119°; O1-N2-C3-C4 67°; N2-C3-C4-C5 -78°; C3-C4-C5-C6 -120°; hydrogen bond N2-H···N18 2.19 Å | 11.0 |

**ON[C@@]1(C[C@@H]2CCC[C@@H]3CNCC[C@H]32)SCCNC[C@@H]1F**

| conformer | shape | ΔE (kJ/mol) |
| --- | --- | --- |
| 1 | H22-O1-N2-C3 112°; O1-N2-C3-C4 176°; N2-C3-C4-C5 81°; C3-C4-C5-C6 -62°; C4 on C5 equatorial; C10 on C9 equatorial; C13 on C14 equatorial; C8 on C9 equatorial; C5 on C14 equatorial | 0.0 |
| 2 | H22-O1-N2-C3 40°; O1-N2-C3-C4 150°; N2-C3-C4-C5 -79°; C3-C4-C5-C6 -169°; C4 on C5 equatorial; C10 on C9 equatorial; C13 on C14 equatorial; C8 on C9 equatorial; C5 on C14 equatorial; hydrogen bond O1-H···N18 1.77 Å | 26.6 |